**Bond lengths and angles (computed, gas phase, atoms numbered as in the SMILES, hydrogens last)**

ON[C@@H]1C[C@@H](NNC(F)(F)F)[C@@H]2CCCCC[C@]12NO:

bond     length (Å)
O1-N2    1.443
N2-C3    1.467
C3-C4    1.519
C4-C5    1.520
C5-N6    1.460
N6-N7    1.424
N7-C8    1.405
C8-F9    1.329
C8-F10   1.353
C8-F11   1.330
C5-C12   1.542
C12-C13  1.523
C13-C14  1.528
C14-C15  1.523
C15-C16  1.524
C16-C17  1.530
C17-C18  1.528
C18-N19  1.477
N19-O20  1.440
C18-C3   1.555
C18-C12  1.556

angle      value (degrees)
O1-N2-C3   106.9
N2-C3-C4   108.9
N2-C3-C18  109.8
C4-C3-C18  103.7
C3-C4-C5   103.0
C4-C5-N6   112.5
C4-C5-C12  105.0
N6-C5-C12  118.1
C5-N6-N7   113.7
N6-N7-C8   114.8
N7-C8-F9   109.0
N7-C8-F10  113.7
N7-C8-F11  112.2
F9-C8-F10  107.1

ON[C@@H]1C[C@@H](NNC(F)(F)F)[C@H]2CCCCC[C@]21NO:

bond     length (Å)
O1-N2    1.447
N2-C3    1.466
C3-C4    1.523
C4-C5    1.527
C5-N6    1.458
N6-N7    1.416
N7-C8    1.406
C8-F9    1.334
C8-F10   1.348
C8-F11   1.325
C5-C12   1.547
C12-C13  1.529
C13-C14  1.530
C14-C15  1.521
C15-C16  1.521
C16-C17  1.527
C17-C18  1.535
C18-N19  1.470
N19-O20  1.433
C18-C3   1.573
C18-C12  1.566

angle      value (degrees)
O1-N2-C3   108.0
N2-C3-C4   107.9
N2-C3-C18  115.5
C4-C3-C18  103.4
C3-C4-C5   101.7
C4-C5-N6   116.9
C4-C5-C12  103.4
N6-C5-C12  113.5
C5-N6-N7   113.0
N6-N7-C8   111.8
N7-C8-F9   108.2
N7-C8-F10  114.7
N7-C8-F11  111.4
F9-C8-F10  106.9

C=C(/C=C/c1cccs1)N(C)C:

bond     length (Å)
C1=C2    1.348
C2-C3    1.465
C3=C4    1.343
C4-C5    1.448
C5:C6    1.374
C6:C7    1.419
C7:C8    1.365
C8:S9    1.714
C2-N10   1.408
N10-C11  1.448
N10-C12  1.459
S9:C5    1.726

angle       value (degrees)
C1-C2-C3    119.2
C1-C2-N10   123.9
C3-C2-N10   116.8
C2-C3-C4    124.6
C3-C4-C5    125.5
C4-C5-C6    126.5
C4-C5-S9    123.1
C6-C5-S9    110.4
C5-C6-C7    113.3
C6-C7-C8    112.3
C7-C8-S9    111.8
C8-S9-C5    92.2
C2-N10-C11  115.3
C2-N10-C12  114.4

C=C(/C=C\c1cccs1)N(C)C:

bond     length (Å)
C1=C2    1.348
C2-C3    1.470
C3=C4    1.347
C4-C5    1.454
C5:C6    1.380
C6:C7    1.414
C7:C8    1.366
C8:S9    1.712
C2-N10   1.397
N10-C11  1.444
N10-C12  1.454
S9:C5    1.731

angle       value (degrees)
C1-C2-C3    119.2
C1-C2-N10   124.0
C3-C2-N10   116.7
C2-C3-C4    129.3
C3-C4-C5    133.7
C4-C5-C6    121.5
C4-C5-S9    128.5
C6-C5-S9    109.8
C5-C6-C7    114.0
C6-C7-C8    111.7
C7-C8-S9    112.4
C8-S9-C5    92.2
C2-N10-C11  116.7
C2-N10-C12  116.3

CCC/C(=N\C)OC:

bond   length (Å)
C1-C2  1.522
C2-C3  1.531
C3-C4  1.502
C4=N5  1.266
N5-C6  1.454
C4-O7  1.353
O7-C8  1.424

angle     value (degrees)
C1-C2-C3  112.6
C2-C3-C4  111.8
C3-C4-N5  129.8
C3-C4-O7  109.9
N5-C4-O7  120.3
C4-N5-C6  118.8
C4-O7-C8  115.6

C[C@@H](C=O)[S@](C)=O:

bond   length (Å)
C1-C2  1.515
C2-C3  1.506
C3=O4  1.209
C2-S5  1.837
S5-C6  1.798
S5=O7  1.481

angle     value (degrees)
C1-C2-C3  114.2
C1-C2-S5  111.9
C3-C2-S5  109.0
C2-C3-O4  122.9
C2-S5-C6  98.3
C2-S5-O7  106.6
C6-S5-O7  106.7